# Computed bond dissociation enthalpies of N#CCOCCN (gas phase, 298.15 K, ±0.4 kcal/mol)

bond: radicals formed | bond dissociation enthalpy (kcal/mol)
- C-C: [C]#N + [CH2]OCCN | 114.1
- N-H: N#CCOCC[NH] + [H] | 101.4
- C-H: N#CCO[CH]CN + [H] | 97.1
- C-H: N#CCOC[CH]N + [H] | 92.0
- C-O: N#CC[O] + [CH2]CN | 89.9
- C-H: N#C[CH]OCCN + [H] | 88.0
- C-N: [CH2]COCC#N + [NH2] | 87.4
- C-C: [CH2]OCC#N + [CH2]N | 82.3
- C-O: [CH2]C#N + NCC[O] | 75.7